**Calculated electron affinities of radicals (gas phase, 298.15 K, from a machine-learned potential, ±0.6 kcal/mol)**

| radical | anion | electron affinity (kcal/mol) |
| --- | --- | --- |
| C=Cc1cccc(C(=O)[CH]F)c1 | C=Cc1cccc(C(=O)[CH-]F)c1 | 48.7 |
| C=Cc1cccc(C(=O)[CH]NC(C)=O)c1 | C=Cc1cccc(C(=O)[CH-]NC(C)=O)c1 | 48.7 |
| C=Cc1cccc(C(=O)C[N]C(C)=O)c1 | C=Cc1cccc(C(=O)C[N-]C(C)=O)c1 | 77.4 |
| [CH2]C(=O)NCC(=O)c1cccc(C=C)c1 | C=Cc1cccc(C(=O)CNC([CH2-])=O)c1 | 44.4 |